## Enthalpies of homolysis, computed (isolated molecules, 298.15 K, from a machine-learned potential, ±2 kJ/mol)

### CC#CCCC(Cl)c1ccc(Cl)cc1

| bond | radicals formed | enthalpy of homolysis (kJ/mol) |
| --- | --- | --- |
| C-C | methyl radical ([CH3]) + [C]#CCCC(Cl)c1ccc(Cl)cc1 | 525.3 |
| C-C | [C]#CC + [CH2]CC(Cl)c1ccc(Cl)cc1 | 524.9 |
| C-H | CC#CCCC(Cl)c1c[c]c(Cl)cc1 + hydrogen atom ([H]) | 479.2 |
| C-H | CC#CCCC(Cl)c1[c]cc(Cl)cc1 + hydrogen atom ([H]) | 474.3 |
| C-C | CC#CCC[CH]Cl + Clc1cc[c]cc1 | 426.3 |
| C-H | CC#CC[CH]C(Cl)c1ccc(Cl)cc1 + hydrogen atom ([H]) | 417.2 |
| C-Cl | CC#CCCC(Cl)c1cc[c]cc1 + chlorine atom ([Cl]) | 406.2 |
| C-H | [CH2]C#CCCC(Cl)c1ccc(Cl)cc1 + hydrogen atom ([H]) | 380.5 |
| C-H | CC#C[CH]CC(Cl)c1ccc(Cl)cc1 + hydrogen atom ([H]) | 371.0 |
| C-H | CC#CCC[C](Cl)c1ccc(Cl)cc1 + hydrogen atom ([H]) | 360.8 |
| C-C | [CH2]C#CC + [CH2]C(Cl)c1ccc(Cl)cc1 | 332.9 |
| C-C | [CH2]CC#CC + Cl[CH]c1ccc(Cl)cc1 | 329.7 |
| C-Cl | CC#CCC[CH]c1ccc(Cl)cc1 + chlorine atom ([Cl]) | 305.9 |

### CC(=O)C(Cl)CCCN

| bond | radicals formed | enthalpy of homolysis (kJ/mol) |
| --- | --- | --- |
| N-H | CC(=O)C(Cl)CCC[NH] + hydrogen atom ([H]) | 415.7 |
| C-H | CC(=O)C(Cl)C[CH]CN + hydrogen atom ([H]) | 415.1 |
| C-H | CC(=O)C(Cl)[CH]CCN + hydrogen atom ([H]) | 413.5 |
| C-H | [CH2]C(=O)C(Cl)CCCN + hydrogen atom ([H]) | 404.8 |
| C-H | CC(=O)C(Cl)CC[CH]N + hydrogen atom ([H]) | 382.2 |
| C-C | [CH2]C(Cl)C(C)=O + [CH2]CN | 380.0 |
| C-N | [CH2]CCC(Cl)C(C)=O + amino radical ([NH2]) | 362.2 |
| C-H | CC(=O)[C](Cl)CCCN + hydrogen atom ([H]) | 361.9 |
| C-C | methyl radical ([CH3]) + NCCCC(Cl)[C]=O | 358.3 |
| C-C | [CH2]CC(Cl)C(C)=O + [CH2]N | 348.9 |
| C-C | CC(=O)[CH]Cl + [CH2]CCN | 340.6 |
| C-C | acetyl radical (C[C]=O) + NCCC[CH]Cl | 336.8 |
| C-Cl | CC(=O)[CH]CCCN + chlorine atom ([Cl]) | 317.3 |

### CC(=O)C(Cl)CC[Si](C)(C)C

| bond | radicals formed | enthalpy of homolysis (kJ/mol) |
| --- | --- | --- |
| C-H | [CH2][Si](C)(C)CCC(Cl)C(C)=O + hydrogen atom ([H]) | 423.7 |
| C-H | CC(=O)C(Cl)C[CH][Si](C)(C)C + hydrogen atom ([H]) | 408.4 |
| C-H | [CH2]C(=O)C(Cl)CC[Si](C)(C)C + hydrogen atom ([H]) | 401.3 |
| C-H | CC(=O)C(Cl)[CH]C[Si](C)(C)C + hydrogen atom ([H]) | 396.4 |
| C-Si | CC(=O)C(Cl)CC[Si](C)C + methyl radical ([CH3]) | 389.3 |
| C-Si | [CH2]CC(Cl)C(C)=O + C[Si](C)C | 379.1 |
| C-C | [CH2]C(Cl)C(C)=O + [CH2][Si](C)(C)C | 364.7 |
| C-H | CC(=O)[C](Cl)CC[Si](C)(C)C + hydrogen atom ([H]) | 362.3 |
| C-C | methyl radical ([CH3]) + C[Si](C)(C)CCC(Cl)[C]=O | 355.9 |
| C-C | acetyl radical (C[C]=O) + C[Si](C)(C)CC[CH]Cl | 334.0 |
| C-C | CC(=O)[CH]Cl + [CH2]C[Si](C)(C)C | 326.9 |
| C-Cl | CC(=O)[CH]CC[Si](C)(C)C + chlorine atom ([Cl]) | 313.7 |

### CC(=O)C(Cl)CCc1ccccc1

| bond | radicals formed | enthalpy of homolysis (kJ/mol) |
| --- | --- | --- |
| C-H | CC(=O)C(Cl)CCc1cc[c]cc1 + hydrogen atom ([H]) | 472.5 |
| C-H | CC(=O)C(Cl)CCc1c[c]ccc1 + hydrogen atom ([H]) | 470.9 |
| C-H | CC(=O)C(Cl)CCc1[c]cccc1 + hydrogen atom ([H]) | 470.5 |
| C-C | [CH2]CC(Cl)C(C)=O + phenyl radical ([c]1ccccc1) | 434.3 |
| C-H | CC(=O)C(Cl)[CH]Cc1ccccc1 + hydrogen atom ([H]) | 414.9 |
| C-H | [CH2]C(=O)C(Cl)CCc1ccccc1 + hydrogen atom ([H]) | 401.4 |
| C-H | CC(=O)C(Cl)C[CH]c1ccccc1 + hydrogen atom ([H]) | 370.4 |
| C-H | CC(=O)[C](Cl)CCc1ccccc1 + hydrogen atom ([H]) | 363.4 |
| C-C | methyl radical ([CH3]) + O=[C]C(Cl)CCc1ccccc1 | 355.7 |
| C-C | CC(=O)[CH]Cl + [CH2]Cc1ccccc1 | 341.7 |
| C-C | acetyl radical (C[C]=O) + Cl[CH]CCc1ccccc1 | 334.1 |
| C-C | [CH2]C(Cl)C(C)=O + benzyl radical ([CH2]c1ccccc1) | 328.4 |
| C-Cl | CC(=O)[CH]CCc1ccccc1 + chlorine atom ([Cl]) | 316.3 |